Conformers (calculated, isolated molecules, atoms numbered as in the SMILES, hydrogens last, machine-learned potential, ±0.1 kcal/mol):

O=C(Nc1ccc(C(F)F)c2ncnnc12)c1cnccn1:

{"conformer": "1", "shape": "O1-C2-N3-C4 0°; C2-N3-C4-C5 0°; C6-C7-C8-F9 23°; O1-C2-C17-C18 0°", "delta_e_kcal_per_mol": 0.00}
{"conformer": "2", "shape": "O1-C2-N3-C4 1°; C2-N3-C4-C5 0°; C6-C7-C8-F9 -119°; O1-C2-C17-C18 0°", "delta_e_kcal_per_mol": 2.24}

CC(=O)CC[C@@](N)(O)S:

{"conformer": "1", "shape": "C1-C2-C4-C5 160°; C2-C4-C5-C6 -81°; C4-C5-C6-N7 49°; C5-C6-N7-H17 175°; C5-C6-O8-H19 172°", "delta_e_kcal_per_mol": 0.00}
{"conformer": "2", "shape": "C1-C2-C4-C5 164°; C2-C4-C5-C6 86°; C4-C5-C6-N7 -178°; C5-C6-N7-H17 180°; C5-C6-O8-H19 -19°; hydrogen bond O8-H···O3 1.86 Å", "delta_e_kcal_per_mol": 0.30}
{"conformer": "3", "shape": "C1-C2-C4-C5 -173°; C2-C4-C5-C6 -85°; C4-C5-C6-N7 -67°; C5-C6-N7-H17 -81°; C5-C6-O8-H19 37°; hydrogen bond O8-H···O3 1.99 Å", "delta_e_kcal_per_mol": 0.69}
{"conformer": "4", "shape": "C1-C2-C4-C5 -89°; C2-C4-C5-C6 -50°; C4-C5-C6-N7 -159°; C5-C6-N7-H17 66°; C5-C6-O8-H19 62°; hydrogen bond O8-H···O3 1.95 Å", "delta_e_kcal_per_mol": 2.26}
{"conformer": "5", "shape": "C1-C2-C4-C5 -160°; C2-C4-C5-C6 91°; C4-C5-C6-N7 65°; C5-C6-N7-H17 -64°; C5-C6-O8-H19 -179°", "delta_e_kcal_per_mol": 2.62}

C=C/C=N\C(=O)Cc1ccc(C#N)cc1:

{"conformer": "1", "shape": "C1-C2-C3-N4 177°; C3-N4-C5-O6 77°; N4-C5-C7-C8 79°; C5-C7-C8-C9 80°", "delta_e_kcal_per_mol": 0.00}
{"conformer": "2", "shape": "C1-C2-C3-N4 -177°; C3-N4-C5-O6 -66°; N4-C5-C7-C8 84°; C5-C7-C8-C9 79°", "delta_e_kcal_per_mol": 1.79}

CS[P@@H]CC(F)F:

{"conformer": "1", "shape": "C1-S2-P3-C4 109°; S2-P3-C4-C5 54°; P3-C4-C5-F6 -177°", "delta_e_kcal_per_mol": 0.00}
{"conformer": "2", "shape": "C1-S2-P3-C4 114°; S2-P3-C4-C5 -68°; P3-C4-C5-F6 -58°", "delta_e_kcal_per_mol": 0.91}
{"conformer": "3", "shape": "C1-S2-P3-C4 -55°; S2-P3-C4-C5 -179°; P3-C4-C5-F6 -62°", "delta_e_kcal_per_mol": 1.22}
{"conformer": "4", "shape": "C1-S2-P3-C4 -55°; S2-P3-C4-C5 -74°; P3-C4-C5-F6 -66°", "delta_e_kcal_per_mol": 1.37}
{"conformer": "5", "shape": "C1-S2-P3-C4 -47°; S2-P3-C4-C5 -73°; P3-C4-C5-F6 -164°", "delta_e_kcal_per_mol": 1.91}

OCC/C=C\C=N/c1ccncc1:

{"conformer": "1", "shape": "H14-O1-C2-C3 63°; O1-C2-C3-C4 -65°; C2-C3-C4-C5 98°; C4-C5-C6-N7 178°; C6-N7-C8-C9 100°", "delta_e_kcal_per_mol": 0.00}
{"conformer": "2", "shape": "H14-O1-C2-C3 -176°; O1-C2-C3-C4 69°; C2-C3-C4-C5 -95°; C4-C5-C6-N7 -176°; C6-N7-C8-C9 -98°", "delta_e_kcal_per_mol": 0.84}
{"conformer": "3", "shape": "H14-O1-C2-C3 177°; O1-C2-C3-C4 -62°; C2-C3-C4-C5 -120°; C4-C5-C6-N7 180°; C6-N7-C8-C9 95°", "delta_e_kcal_per_mol": 0.84}
{"conformer": "4", "shape": "H14-O1-C2-C3 178°; O1-C2-C3-C4 174°; C2-C3-C4-C5 107°; C4-C5-C6-N7 179°; C6-N7-C8-C9 -89°", "delta_e_kcal_per_mol": 1.12}
{"conformer": "5", "shape": "H14-O1-C2-C3 -67°; O1-C2-C3-C4 178°; C2-C3-C4-C5 107°; C4-C5-C6-N7 179°; C6-N7-C8-C9 96°", "delta_e_kcal_per_mol": 1.44}

CC(C)c1ncccc1[Si](C)(C)C:

{"conformer": "1", "shape": "C1-C2-C4-N5 62°; C8-C9-Si10-C11 118°", "delta_e_kcal_per_mol": 0.00}
{"conformer": "2", "shape": "C1-C2-C4-N5 95°; C8-C9-Si10-C11 99°", "delta_e_kcal_per_mol": 6.47}